Conformers (calculated, isolated molecules, atoms numbered as in the SMILES, hydrogens last, machine-learned potential, ±0.1 kcal/mol)

CS[C@]1(NO)CC[C@@H](F)CC[C@H]1[P@@](C)CCNc1ccccc1:

| conformer | shape | energy above the lowest (kcal/mol) |
| --- | --- | --- |
| 1 | C1-S2-C3-N4 46°; S2-C3-N4-O5 36°; C3-N4-O5-H28 126°; C11-C12-P13-C14 -62°; C12-P13-C15-C16 156° | 0.00 |
| 2 | C1-S2-C3-N4 -14°; S2-C3-N4-O5 -65°; C3-N4-O5-H28 -141°; C11-C12-P13-C14 -79°; C12-P13-C15-C16 93° | 2.63 |
| 3 | C1-S2-C3-N4 61°; S2-C3-N4-O5 -167°; C3-N4-O5-H28 -40°; C11-C12-P13-C14 -76°; C12-P13-C15-C16 91° | 4.68 |
| 4 | C1-S2-C3-N4 -70°; S2-C3-N4-O5 -54°; C3-N4-O5-H28 47°; C11-C12-P13-C14 -70°; C12-P13-C15-C16 -175° | 4.76 |
| 5 | C1-S2-C3-N4 89°; S2-C3-N4-O5 -71°; C3-N4-O5-H28 121°; C11-C12-P13-C14 -170°; C12-P13-C15-C16 112° | 5.35 |

c1ccc(Oc2cccc3cncnc23)cc1:

| conformer | shape | energy above the lowest (kcal/mol) |
| --- | --- | --- |
| 1 | C3-C4-O5-C6 -161°; C4-O5-C6-C7 -119° | 0.00 |
| 2 | C3-C4-O5-C6 -27°; C4-O5-C6-C7 121° | 0.02 |
| 3 | C3-C4-O5-C6 100°; C4-O5-C6-C7 -4° | 0.48 |
| 4 | C3-C4-O5-C6 24°; C4-O5-C6-C7 62° | 1.27 |

C[Si](C)(C)[C@H]1CCC[C@H]2CCCC[C@@H]21:

| conformer | shape | energy above the lowest (kcal/mol) |
| --- | --- | --- |
| 1 | C1-Si2-C5-C6 38° | 0.00 |
| 2 | C1-Si2-C5-C6 165° | 5.07 |
| 3 | C1-Si2-C5-C6 -54° | 5.41 |